**Deprotonation enthalpy by substituent (calculated, gas phase, 298.15 K, machine-learned potential, ±2 kJ/mol)**

substituent: molecule | product | deprotonation enthalpy (kJ/mol)
methylsulfonyl: COC(=O)CC#CCS(C)(=O)=O | COC(=O)[CH-]C#CCS(C)(=O)=O | 1431
hydroxymethyl: COC(=O)CC#CCCO | COC(=O)[CH-]C#CCCO | 1464
methylthio: COC(=O)CC#CCSC | COC(=O)[CH-]C#CCSC | 1465
dimethylamino: COC(=O)CC#CCN(C)C | COC(=O)[CH-]C#CCN(C)C | 1471
vinyl: C=CCC#CCC(=O)OC | C=CCC#C[CH-]C(=O)OC | 1482